# Computed electron affinities of radicals (gas phase, 298.15 K, machine-learned potential, ±2 kJ/mol)

radical	anion	electron affinity (kJ/mol)
[C]#Cc1cc(SC)c(C(=O)O)o1	[C-]#Cc1cc(SC)c(C(=O)O)o1	366.4
C#Cc1cc(SC)c(C([O])=O)o1	C#Cc1cc(SC)c(C(=O)[O-])o1	380.2
COC(=O)C(=O)[CH]C(=O)CO	COC(=O)C(=O)[CH-]C(=O)CO	340.1
COC(=O)C(=O)CC(=O)[CH]O	COC(=O)C(=O)CC(=O)[CH-]O	186.0
[NH]C(CO)C(=O)OCCl	[NH-]C(CO)C(=O)OCCl	186.1
N[C](CO)C(=O)OCCl	N[C-](CO)C(=O)OCCl	166.9
NC(C[O])C(=O)OCCl	NC(C[O-])C(=O)OCCl	254.4